Tautomers, computed (gas phase, 298.15 K, from a machine-learned potential, ±1.7 kJ/mol):

tautomer A,tautomer B,ΔH (A to B) (kJ/mol),ΔG (A to B) (kJ/mol),B at equilibrium (%)
NC1CC(C=O)C(=O)O1,NC1CC(C=O)=C(O)O1,32.1,33.4,<1
NC1CC(C=O)C(=O)O1,NC1CC(=CO)C(=O)O1,-3.0,-1.5,65
NC1CC(C=O)OC1=O,NC1=C(O)OC(=CO)C1,116.8,114.5,<1
NC1CC(C=O)OC1=O,NC1=CC(=CO)OC1O,77.6,76.2,<1
NC1CC(C=O)OC1=O,NC1=C(O)OC(C=O)C1,97.5,92.8,<1
NC1CC(C=O)OC1=O,N=C1CC(C=O)OC1O,80.6,79.1,<1